Geometry (computed, isolated molecules, Å, at the energy minimum)

25
C8H13NO3
C -0.565 0.727 -0.410
O 1.052 -3.061 0.061
H 0.696 0.676 1.274
C 1.309 -0.727 -0.193
O 0.219 -2.162 -1.811
H -0.649 -1.067 2.401
H -1.023 0.025 -1.118
C -1.888 0.528 1.524
C 1.601 0.348 -1.285
H 0.243 1.859 -2.110
C 0.202 -0.058 0.633
H 0.662 -3.838 -0.359
H 2.592 0.778 -1.162
H 2.180 -0.949 0.419
C 0.545 1.465 -1.137
H 0.310 2.854 0.166
C -0.930 -0.687 1.421
H -2.362 1.684 -0.133
H -1.394 -1.498 0.856
C 0.809 -2.023 -0.770
N -1.536 1.448 0.397
H -1.741 1.049 2.469
H 1.538 -0.104 -2.273
H -2.933 0.221 1.473
O 1.063 2.509 -0.331

Structure: O=C(O)[C@H]1C[C@H](O)[C@@H]2NCC[C@H]21

25
C8H13NO3
C 0.249 0.064 -1.825
C 0.648 0.080 -0.346
O 2.577 -1.770 0.757
C -0.143 1.272 0.252
O 0.980 -3.253 1.259
H 1.773 -3.751 1.494
H 0.519 1.954 0.791
C -0.390 -0.572 1.758
H -1.437 1.323 2.035
O -2.282 0.194 0.527
H -2.331 0.785 -0.242
N -0.810 1.914 -0.884
C -1.145 0.637 1.234
H 0.833 2.101 -2.240
C 0.255 -1.150 0.480
H -0.858 2.917 -0.779
C -0.087 1.522 -2.101
H -0.717 1.659 -2.979
H -1.040 -1.281 2.265
H -0.499 -1.740 -0.039
H 1.719 0.251 -0.249
H 0.387 -0.244 2.454
C 1.407 -2.050 0.819
H 1.035 -0.315 -2.475
H -0.644 -0.546 -1.965

Structure: O=C(O)[C@H]1C[C@H](O)[C@@H]2NCC[C@@H]21

20
C5H11NO2Si
N 0.693 -0.216 -1.237
C -0.163 0.112 -0.095
C 0.615 -1.571 -1.071
H -1.045 0.685 -0.393
H 1.451 0.244 1.302
Si -2.131 -2.046 -0.300
H 1.968 3.207 -0.499
C 0.535 0.790 1.067
C -0.409 -1.417 0.069
O 1.715 2.295 -0.349
C 0.862 2.241 0.791
H -0.116 0.747 1.944
O 1.152 -2.499 -1.616
H -2.137 -3.516 -0.393
H 1.382 0.358 -1.693
H -2.587 -1.455 -1.573
H -0.060 2.799 0.599
H -0.028 -1.818 1.009
H 1.355 2.684 1.659
H -3.050 -1.624 0.778

Structure: O=C1N[C@H](CCO)[C@H]1[SiH3]

38
C11H16F3NO5S2
H 1.336 2.109 2.252
H -0.505 -4.254 -0.449
H -0.470 2.889 -3.222
H -1.130 3.525 -1.698
C 0.478 2.113 -0.026
O 0.607 3.211 0.435
H 2.075 -0.511 -0.692
H -2.627 -3.555 -0.073
C 2.002 0.065 2.415
C 1.808 -0.492 -1.748
C 0.967 1.103 2.066
H 0.836 -2.380 -1.731
C -1.797 -2.848 -0.012
H -1.688 -2.545 -2.151
F -0.428 2.968 3.514
S -1.277 0.683 -1.644
S 1.649 1.218 -2.312
H 0.317 -1.332 -3.062
C 0.581 -1.352 -2.002
O 0.670 -1.559 1.746
H 0.559 3.820 -2.109
C -1.036 1.869 3.068
H 0.738 -2.500 1.546
N 1.900 -1.198 2.256
H -0.302 -0.859 -0.126
H -2.734 -1.437 -1.284
C 0.143 1.803 -1.477
O -0.569 -3.551 0.201
O -0.175 0.848 2.867
C -1.769 -1.949 -1.238
H 2.943 0.400 2.827
H -1.935 -2.241 0.880
F -1.909 1.474 3.976
O 0.649 0.970 0.696
H 2.661 -0.862 -2.318
C -0.616 -0.941 -1.160
F -1.701 2.201 1.965
C -0.251 3.098 -2.179

Structure: C[C@]1(C(=O)O[C@H](/C=N\O)OC(F)(F)F)SCC[C@H](CCO)S1

20
C8H8O3S
O -1.642 -0.158 -1.398
C 0.521 -0.577 1.293
H 1.106 1.336 0.455
H -1.287 1.594 1.320
H -0.332 0.175 -2.974
C -1.620 0.711 0.780
H -2.691 0.577 0.916
S 1.332 -1.984 1.856
C -1.327 0.928 -0.684
H 3.605 0.557 0.688
H -1.987 0.753 -3.231
H 3.753 -1.858 1.704
H -1.653 -1.002 -3.227
C -1.383 -0.043 -2.804
O -1.595 -1.450 1.797
C 1.408 0.379 0.853
C -0.945 -0.536 1.333
C 2.754 -0.040 0.976
O -0.871 1.938 -1.158
C 2.854 -1.300 1.504

Structure: COC(=O)CC(=O)c1cccs1

29
C13H15N
H 3.732 1.498 -1.421
C 1.404 -2.586 1.777
H 3.291 -2.309 0.778
C 0.451 -0.704 0.019
H -0.576 -2.683 2.600
H 2.219 -0.367 -2.060
H 1.806 -3.327 2.453
H 2.216 1.659 -0.531
C -2.576 1.095 -0.918
H 3.636 1.016 0.276
C 2.253 -2.003 0.820
C -3.761 1.556 -0.123
H -3.828 1.220 0.900
H 3.607 -0.993 -1.199
H -2.622 -0.889 1.286
H -4.703 1.650 -0.639
H 0.080 0.785 -1.451
N -0.281 0.185 -0.734
C -1.588 0.205 -0.287
C 1.803 -1.049 -0.081
C -2.672 2.533 -0.459
C -1.712 -0.678 0.752
H -2.746 0.926 -1.974
H -2.010 2.832 0.340
C 3.097 1.031 -0.669
C 0.071 -2.229 1.862
H -2.875 3.287 -1.203
C -0.424 -1.271 0.968
C 2.707 -0.389 -1.081

Structure: CCc1cccc2cc(C3CC3)[nH]c12